# Calculated bond strengths (isolated molecules, 298.15 K, ±2 kJ/mol)

## CS(=O)(=O)COc1cccc(CO)c1

bond	radicals formed	bond dissociation enthalpy (kJ/mol)
C-O	[CH2]S(C)(=O)=O + [O]c1cccc(CO)c1	275
C-S	C[S](=O)=O + [CH2]Oc1cccc(CO)c1	276
C-S	methyl radical, [CH3] + O=[S](=O)COc1cccc(CO)c1	301
C-O	[CH2]c1cccc(OCS(C)(=O)=O)c1 + hydroxyl radical, [OH]	340
C-H	CS(=O)(=O)COc1cccc([CH]O)c1 + hydrogen atom, [H]	347
C-H	CS(=O)(=O)[CH]Oc1cccc(CO)c1 + hydrogen atom, [H]	403
C-C	CS(=O)(=O)COc1c[c]ccc1 + [CH2]O	415
C-O	CS(=O)(=O)C[O] + OCc1c[c]ccc1	427
O-H	CS(=O)(=O)COc1cccc(C[O])c1 + hydrogen atom, [H]	439
C-H	[CH2]S(=O)(=O)COc1cccc(CO)c1 + hydrogen atom, [H]	439
C-H	CS(=O)(=O)COc1[c]c(CO)ccc1 + hydrogen atom, [H]	469
C-H	CS(=O)(=O)COc1c[c]cc(CO)c1 + hydrogen atom, [H]	472
C-H	CS(=O)(=O)COc1cc[c]c(CO)c1 + hydrogen atom, [H]	477
C-H	CS(=O)(=O)COc1[c]ccc(CO)c1 + hydrogen atom, [H]	481

## CS(=O)(=O)COc1cccc(N)c1

bond	radicals formed	bond dissociation enthalpy (kJ/mol)
C-O	[CH2]S(C)(=O)=O + Nc1cccc([O])c1	275
C-S	C[S](=O)=O + [CH2]Oc1cccc(N)c1	278
C-S	methyl radical, [CH3] + Nc1cccc(OC[S](=O)=O)c1	302
N-H	CS(=O)(=O)COc1cccc([NH])c1 + hydrogen atom, [H]	384
C-H	CS(=O)(=O)[CH]Oc1cccc(N)c1 + hydrogen atom, [H]	404
C-O	CS(=O)(=O)C[O] + Nc1c[c]ccc1	429
C-H	[CH2]S(=O)(=O)COc1cccc(N)c1 + hydrogen atom, [H]	439
C-N	CS(=O)(=O)COc1c[c]ccc1 + amino radical, [NH2]	439
C-H	CS(=O)(=O)COc1c[c]cc(N)c1 + hydrogen atom, [H]	472
C-H	CS(=O)(=O)COc1[c]c(N)ccc1 + hydrogen atom, [H]	476
C-H	CS(=O)(=O)COc1cc[c]c(N)c1 + hydrogen atom, [H]	478
C-H	CS(=O)(=O)COc1[c]ccc(N)c1 + hydrogen atom, [H]	481